# Computed reaction thermochemistry (isolated molecules, 298.15 K, ±0.017 to 0.03 eV)

| reaction | type | reaction enthalpy (eV) | ΔG (eV) | log10 K |
| --- | --- | --- | --- | --- |
| C=CCCC(=N)OCN(C)C + hydrogen bromide, Br → CN(C)COC(=N)CCCCBr | addition of hydrogen bromide to the C=C bond | -0.671 | -0.217 | 3.7 |
| C=CCCC(=N)OCN(C)C + hydrogen, [H][H] → C=CCCC(N)OCN(C)C | hydrogenation of the C=N bond | -0.552 | -0.158 | 2.7 |
| C=CCCC(=N)OCN(C)C + water, O → CN(C)COC(=N)CCCCO | addition of water to the C=C bond | -0.391 | 0.154 | -2.6 |
| C=CCCC(=N)OCN(C)C + 1,3-butadiene, C=CC=C → CN(C)COC(=N)CCC1CC=CCC1 | Diels-Alder reaction with 1,3-butadiene | -1.679 | -1.005 | 17.0 |
| C=CCCC(=N)OCN(C)C + hydrogen bromide, Br → CC(Br)CCC(=N)OCN(C)C | addition of hydrogen bromide to the C=C bond | -0.846 | -0.370 | 6.3 |
| C=CCCC(=N)OCN(C)C + methane, C → 1-butene, C=CCC + CC(=N)OCN(C)C | exchange of groups with methane | 0.124 | 0.000 | 0.0 |
| C=CCCC(=N)OCN(C)C + hydrogen, [H][H] → CCCCC(=N)OCN(C)C | hydrogenation of the C=C bond | -1.276 | -0.907 | 15.3 |
| C=CCCC(=N)OCN(C)C + chlorine, ClCl → C=CCC(Cl)C(=N)OCN(C)C + hydrogen chloride, Cl | chlorination of a saturated carbon | -1.269 | -1.234 | 20.9 |
| N#Cc1nc(N)co1 + methane, C → hydrogen cyanide, C#N + Cc1nc(N)co1 | exchange of groups with methane | -0.048 | -0.087 | 1.5 |
| N#Cc1nc(N)co1 + chlorine, ClCl → N#Cc1nc(N)c(Cl)o1 + hydrogen chloride, Cl | chlorination of the aromatic ring | -1.091 | -1.075 | 18.2 |
| N#Cc1nc(N)co1 + water, O → NC(=O)c1nc(N)co1 | addition of water to the C≡N bond | -1.043 | -0.569 | 9.6 |
| N#Cc1nc(N)co1 + nitric acid, O[N+](=O)[O-] → N#Cc1nc(N)c([N+](=O)[O-])o1 + water, O | nitration of the aromatic ring with nitric acid | -1.153 | -1.091 | 18.4 |
| N#CC(N)CC(F)(F)F + methane, C → CC(F)(F)F + CC(N)C#N | exchange of groups with methane | -0.109 | -0.175 | 3.0 |
| N#CC(N)CC(F)(F)F + methane, C → CCC(F)(F)F + N#CCN | exchange of groups with methane | 0.028 | -0.072 | 1.2 |
| N#CC(N)CC(F)(F)F + chlorine, ClCl → N#CC(N)C(Cl)C(F)(F)F + hydrogen chloride, Cl | chlorination of a saturated carbon | -1.043 | -1.006 | 17.0 |
| N#CC(N)CC(F)(F)F + water, O → NC(=O)C(N)CC(F)(F)F | addition of water to the C≡N bond | -1.027 | -0.525 | 8.9 |
| N#CC(N)CC(F)(F)F + chlorine, ClCl → N#CC(N)(Cl)CC(F)(F)F + hydrogen chloride, Cl | chlorination of a saturated carbon | -1.150 | -1.100 | 18.6 |
| C=CCC(C)(C)C=C + methane, C → C=CC(C)C + 1-butene, C=CCC | exchange of groups with methane | 0.218 | 0.096 | -1.6 |
| C=CCC(C)(C)C=C + hydrogen, [H][H] → C=CC(C)(C)CCC | hydrogenation of the C=C bond | -1.278 | -0.906 | 15.3 |
| C=CCC(C)(C)C=C + hydrogen chloride, Cl → C=CC(C)(C)CC(C)Cl | addition of hydrogen chloride to the C=C bond | -0.692 | -0.208 | 3.5 |
| C=CCC(C)(C)C=C + hydrogen chloride, Cl → C=CC(C)(C)CCCCl | addition of hydrogen chloride to the C=C bond | -0.624 | -0.154 | 2.6 |
| C=CCC(C)(C)C=C + methane, C → ethylene, C=C + C=CCC(C)(C)C | exchange of groups with methane | 0.204 | 0.159 | -2.7 |
| C=CCC(C)(C)C=C + hydrogen, [H][H] → C=CCC(C)(C)CC | hydrogenation of the C=C bond | -1.277 | -0.900 | 15.2 |
| C=CCC(C)(C)C=C + 1,3-butadiene, C=CC=C → C=CC(C)(C)CC1CC=CCC1 | Diels-Alder reaction with 1,3-butadiene | -1.626 | -0.969 | 16.4 |
| C=CCC(C)(C)C=C + chlorine, ClCl → C=CCC(C)(C=C)CCl + hydrogen chloride, Cl | chlorination of a saturated carbon | -1.228 | -1.197 | 20.2 |
| C=CC(C)=S + hydrogen bromide, Br → CC(=S)C(C)Br | addition of hydrogen bromide to the C=C bond | -0.637 | -0.186 | 3.1 |
| C=CC(C)=S + hydrogen, [H][H] → CCC(C)=S | hydrogenation of the C=C bond | -1.170 | -0.823 | 13.9 |
| C=CC(C)=S + bromine, BrBr → CC(=S)C(Br)CBr | addition of bromine to the C=C bond | -1.056 | -0.575 | 9.7 |
| C=CC(C)=S + hydrogen bromide, Br → CC(=S)CCBr | addition of hydrogen bromide to the C=C bond | -0.555 | -0.098 | 1.6 |
| C=CC(C)=S + methane, C → ethylene, C=C + CC(C)=S | exchange of groups with methane | 0.321 | 0.274 | -4.6 |
| C=CC(C)=S + hydrogen chloride, Cl → CC(=S)CCCl | addition of hydrogen chloride to the C=C bond | -0.458 | -0.005 | 0.1 |
| C=CC(C)=S + hydrogen chloride, Cl → CC(=S)C(C)Cl | addition of hydrogen chloride to the C=C bond | -0.545 | -0.098 | 1.7 |
| C=CC(C)=S + water, O → CC(=S)C(C)O | addition of water to the C=C bond | -0.482 | -0.001 | 0.0 |
| CC(=O)CC1CCC(O)CC1 + chlorine, ClCl → O=C(CCl)CC1CCC(O)CC1 + hydrogen chloride, Cl | chlorination of a saturated carbon | -1.064 | -1.021 | 17.3 |
| CC(=O)CC1CCC(O)CC1 + chlorine, ClCl → CC(=O)CC1CCC(O)C(Cl)C1 + hydrogen chloride, Cl | chlorination of a saturated carbon | -1.446 | -1.413 | 23.9 |
| CC(=O)CC1CCC(O)CC1 + hydrogen cyanide, C#N → CC(O)(C#N)CC1CCC(O)CC1 | addition of hydrogen cyanide to the carbonyl group | -0.376 | 0.143 | -2.4 |
| CC(=O)CC1CCC(O)CC1 + hydroxylamine, NO → CC(CC1CCC(O)CC1)=NO + water, O | oxime formation | -0.390 | -0.283 | 4.8 |
| CC(=O)CC1CCC(O)CC1 + water, O → CC(O)(O)CC1CCC(O)CC1 | hydration of the carbonyl group | -0.154 | 0.382 | -6.5 |
| CC(=O)CC1CCC(O)CC1 + methylamine, CN → CN=C(C)CC1CCC(O)CC1 + water, O | imine formation with methylamine | 0.013 | 0.063 | -1.1 |
| CC(=O)CC1CCC(O)CC1 → CC(=O)CC1CC=CCC1 + water, O | loss of water | 0.457 | -0.041 | 0.7 |
| CC(=O)CC1CCC(O)CC1 + methane, C → acetone, CC(C)=O + CC1CCC(O)CC1 | exchange of groups with methane | 0.117 | 0.021 | -0.4 |